Computed conformers (gas phase, atoms numbered as in the SMILES, hydrogens last, ±0.1 kcal/mol)

CCO[C@H]1C[C@H](C[C@H](C)[N+](=O)[O-])C[C@@H](CCO)[C@H]1C(C)=O

conformer	shape	relative energy (kcal/mol)
1	C1-C2-O3-C4 -178°; C2-O3-C4-C5 155°; C5-C6-C7-C8 178°; C6-C7-C8-C9 -60°; C7-C8-N10-O11 -85°; O3 on C4 equatorial; C7 on C6 axial; C15 on C14 equatorial; C19 on C18 axial	0.00
2	C1-C2-O3-C4 -84°; C2-O3-C4-C5 150°; C5-C6-C7-C8 174°; C6-C7-C8-C9 -162°; C7-C8-N10-O11 46°; O3 on C4 equatorial; C7 on C6 axial; C15 on C14 equatorial; C19 on C18 axial	0.05
3	C1-C2-O3-C4 176°; C2-O3-C4-C5 76°; C5-C6-C7-C8 179°; C6-C7-C8-C9 -60°; C7-C8-N10-O11 89°; O3 on C4 equatorial; C7 on C6 axial; C15 on C14 equatorial; C19 on C18 axial	1.00
4	C1-C2-O3-C4 174°; C2-O3-C4-C5 74°; C5-C6-C7-C8 174°; C6-C7-C8-C9 -159°; C7-C8-N10-O11 43°; O3 on C4 equatorial; C7 on C6 axial; C15 on C14 equatorial; C19 on C18 axial	1.06
5	C1-C2-O3-C4 -113°; C2-O3-C4-C5 68°; C5-C6-C7-C8 55°; C6-C7-C8-C9 174°; C7-C8-N10-O11 -118°; O3 on C4 equatorial; C7 on C6 axial; C15 on C14 equatorial; C19 on C18 axial	1.77

CCO[C@H]1C[C@H](C[C@@H](C)[N+](=O)[O-])C[C@H](CCO)[C@H]1C(C)=O

conformer	shape	relative energy (kcal/mol)
1	C1-C2-O3-C4 171°; C2-O3-C4-C5 73°; C5-C6-C7-C8 59°; C6-C7-C8-C9 60°; C7-C8-N10-O11 -81°; O3 on C4 axial; C7 on C6 equatorial; C15 on C14 equatorial; C19 on C18 equatorial	0.00
2	C1-C2-O3-C4 -77°; C2-O3-C4-C5 126°; C5-C6-C7-C8 174°; C6-C7-C8-C9 -177°; C7-C8-N10-O11 118°; O3 on C4 axial; C7 on C6 equatorial; C15 on C14 equatorial; C19 on C18 equatorial; hydrogen bond O17-H···O21 1.97 Å	0.03
3	C1-C2-O3-C4 175°; C2-O3-C4-C5 78°; C5-C6-C7-C8 176°; C6-C7-C8-C9 -48°; C7-C8-N10-O11 52°; O3 on C4 axial; C7 on C6 equatorial; C15 on C14 equatorial; C19 on C18 equatorial	0.28
4	C1-C2-O3-C4 81°; C2-O3-C4-C5 81°; C5-C6-C7-C8 69°; C6-C7-C8-C9 168°; C7-C8-N10-O11 -52°; O3 on C4 axial; C7 on C6 equatorial; C15 on C14 equatorial; C19 on C18 equatorial	1.83
5	C1-C2-O3-C4 173°; C2-O3-C4-C5 135°; C5-C6-C7-C8 -48°; C6-C7-C8-C9 177°; C7-C8-N10-O11 -62°; O3 on C4 axial; C7 on C6 equatorial; C15 on C14 equatorial; C19 on C18 equatorial	2.38

CCO[C@H]1C[C@H](C[C@@H](C)[N+](=O)[O-])C[C@@H](CCO)[C@H]1C(C)=O

conformer	shape	relative energy (kcal/mol)
1	C1-C2-O3-C4 179°; C2-O3-C4-C5 98°; C5-C6-C7-C8 175°; C6-C7-C8-C9 -174°; C7-C8-N10-O11 114°; O3 on C4 axial; C7 on C6 equatorial; C15 on C14 axial; C19 on C18 equatorial	0.00
2	C1-C2-O3-C4 -176°; C2-O3-C4-C5 158°; C5-C6-C7-C8 52°; C6-C7-C8-C9 62°; C7-C8-N10-O11 91°; O3 on C4 equatorial; C7 on C6 axial; C15 on C14 equatorial; C19 on C18 axial	0.76
3	C1-C2-O3-C4 177°; C2-O3-C4-C5 81°; C5-C6-C7-C8 174°; C6-C7-C8-C9 -47°; C7-C8-N10-O11 -132°; O3 on C4 equatorial; C7 on C6 axial; C15 on C14 equatorial; C19 on C18 axial	1.24
4	C1-C2-O3-C4 -81°; C2-O3-C4-C5 150°; C5-C6-C7-C8 52°; C6-C7-C8-C9 63°; C7-C8-N10-O11 84°; O3 on C4 equatorial; C7 on C6 axial; C15 on C14 equatorial; C19 on C18 axial	1.44
5	C1-C2-O3-C4 -112°; C2-O3-C4-C5 69°; C5-C6-C7-C8 63°; C6-C7-C8-C9 162°; C7-C8-N10-O11 134°; O3 on C4 equatorial; C7 on C6 axial; C15 on C14 equatorial; C19 on C18 axial	3.72

CCO[C@H]1C[C@H](CCC=O)O[C@]2(CSC3CC3)S[C@H]2[C@H]1N

conformer	shape	relative energy (kcal/mol)
1	C1-C2-O3-C4 79°; C2-O3-C4-C5 104°; C5-C6-C7-C8 178°; C6-C7-C8-C9 -176°; C7-C8-C9-O10 1°	0.00
2	C1-C2-O3-C4 174°; C2-O3-C4-C5 71°; C5-C6-C7-C8 -63°; C6-C7-C8-C9 -169°; C7-C8-C9-O10 -116°; hydrogen bond N21-H···O3 2.12 Å	0.33
3	C1-C2-O3-C4 173°; C2-O3-C4-C5 72°; C5-C6-C7-C8 -63°; C6-C7-C8-C9 -169°; C7-C8-C9-O10 -118°	1.15
4	C1-C2-O3-C4 173°; C2-O3-C4-C5 72°; C5-C6-C7-C8 -64°; C6-C7-C8-C9 179°; C7-C8-C9-O10 123°	2.17
5	C1-C2-O3-C4 -82°; C2-O3-C4-C5 149°; C5-C6-C7-C8 173°; C6-C7-C8-C9 -173°; C7-C8-C9-O10 -115°	2.53